# Geometry and vibrations, computed (gas phase, Å, at the energy minimum)

## COC/C=N\C(=O)CN, C5H10N2O2

Harmonic vibrations (cm^-1): 39, 50, 121, 141, 170, 198, 225, 247, 294, 312, 422, 515, 571, 626, 767, 806, 839, 896, 927, 950, 992, 1067, 1124, 1164, 1168, 1190, 1197, 1236, 1318, 1370, 1386, 1401, 1415, 1468, 1472, 1494, 1504, 1507, 1676, 1750, 1766, 3005, 3023, 3049, 3058, 3094, 3100, 3104, 3158, 3500, 3578
Zero-point energy: 4.305 eV
Entropy at 298.15 K (vibrations below 60 cm^-1 counted as 60): 415.6 J/(mol K)
Rotational constants (GHz): 2.214, 1.348, 1.144

19
C5H10N2O2
H 2.6228 1.4346 -0.5362
H 0.0583 2.0329 1.5942
H -2.0383 0.2252 0.0239
N -1.9681 -0.6855 -1.8498
H 1.6441 0.6799 -1.8158
C 0.2434 -0.0349 1.9627
H -1.3316 0.0179 -2.2027
C 0.7008 1.2159 1.2544
N -0.2660 -1.0706 1.4476
H 0.3397 -0.0072 3.0478
C -0.4794 -1.2373 0.0718
O 0.6118 1.1471 -0.1402
H 1.7190 1.4540 1.5822
C 1.8251 0.7190 -0.7467
H 2.1090 -0.2762 -0.4038
O 0.2863 -1.8625 -0.6246
H -2.5835 -1.4380 -0.0031
C -1.8376 -0.7528 -0.4117
H -1.6557 -1.5616 -2.2500

## COC/C=N/C(=O)CN(C)C, C7H14N2O2

Harmonic vibrations (cm^-1): 23, 36, 58, 82, 103, 125, 174, 195, 234, 252, 266, 346, 368, 370, 390, 434, 478, 488, 630, 717, 857, 886, 907, 964, 1010, 1038, 1071, 1074, 1114, 1122, 1162, 1172, 1190, 1207, 1230, 1249, 1306, 1308, 1313, 1364, 1382, 1405, 1447, 1468, 1481, 1486, 1490, 1494, 1504, 1506, 1507, 1519, 1522, 1730, 1769, 2952, 2956, 2981, 3003, 3030, 3053, 3066, 3075, 3080, 3082, 3103, 3122, 3128, 3146
Zero-point energy: 5.815 eV
Entropy at 298.15 K (vibrations below 60 cm^-1 counted as 60): 477.2 J/(mol K)
Rotational constants (GHz): 1.353, 0.741, 0.545

25
C7H14N2O2
H 2.2891 -0.0010 -2.8112
H -1.4648 0.5973 2.5632
H 1.7027 0.4630 2.5632
H 2.3123 -1.5063 -1.8643
H -0.9758 2.6371 1.2811
C -0.2437 -1.9711 -2.2605
C 1.1893 1.3135 2.1190
H 0.2370 2.5343 -0.0148
H 0.7765 1.9354 2.9273
H 0.3123 -2.7763 -1.7720
H -1.5726 -0.3377 -1.5869
C -0.4930 1.9642 0.5569
C -1.0082 -1.2017 -1.2254
N 0.1649 0.8419 1.2043
O 0.6109 -1.1103 -2.9806
H -1.2604 1.6063 -0.1292
H 1.3566 -0.1217 -1.2983
C -0.8059 0.0192 1.9014
H -0.2715 -0.7206 2.4998
H -0.9343 -2.3973 -2.9877
C 1.6964 -0.6617 -2.1861
H 1.9176 1.9082 1.5700
O -2.8917 -0.7641 0.9975
C -1.6864 -0.7423 0.9296
N -0.9574 -1.5083 0.0038

## COC/C=N/C(=O)Cc1ccc(C#N)cc1, C12H12N2O2

Harmonic vibrations (cm^-1): 25, 33, 42, 53, 73, 84, 127, 146, 151, 190, 228, 268, 307, 346, 364, 407, 414, 454, 461, 501, 548, 557, 607, 656, 675, 727, 774, 835, 857, 861, 870, 904, 958, 968, 978, 992, 1042, 1047, 1112, 1127, 1159, 1172, 1185, 1200, 1218, 1227, 1230, 1249, 1304, 1313, 1320, 1348, 1360, 1401, 1444, 1472, 1477, 1490, 1503, 1510, 1548, 1612, 1659, 1716, 1770, 2280, 3001, 3025, 3054, 3062, 3067, 3096, 3133, 3150, 3180, 3190, 3209, 3210
Zero-point energy: 5.971 eV
Entropy at 298.15 K (vibrations below 60 cm^-1 counted as 60): 531.4 J/(mol K)
Rotational constants (GHz): 0.709, 0.388, 0.284

28
C12H12N2O2
C -1.5650 -0.7283 2.0082
H 1.5317 -1.7935 1.1489
H 0.0580 1.2835 -2.2892
C 1.0155 1.1458 -1.7783
H -0.2738 1.4871 0.4672
H 0.2760 -0.9217 3.0944
O 0.6575 3.1119 -0.4505
C -1.5005 -1.3987 -0.3012
C 0.2217 2.4311 0.7118
H -0.4839 3.0836 1.2164
H 1.9867 3.0231 -1.9550
C -0.2154 -1.0572 2.1420
H 1.5574 -2.6605 -1.0747
C -2.2875 -0.2028 3.1301
C -0.1492 -1.7281 -0.1804
C 1.6205 2.3710 -1.1614
N -2.8668 0.2296 4.0352
C 0.9327 -1.0745 -2.3347
C 0.4830 -1.5500 1.0490
C -2.2099 -0.9006 0.7815
O 0.7132 -1.1106 -3.5200
H -3.2550 -0.6450 0.6855
N 1.5748 0.0079 -1.6969
H 2.4600 2.0774 -0.5244
H 1.0635 2.2197 1.3775
C 0.6120 -2.2141 -1.3847
H 0.0433 -2.9528 -1.9447
H -2.0004 -1.5333 -1.2517

## COC/C=N/C(=O)Cc1ccc(OC)cc1, C12H15NO3

Harmonic vibrations (cm^-1): 24, 30, 46, 56, 72, 80, 109, 134, 180, 186, 228, 236, 263, 306, 345, 363, 372, 423, 434, 458, 487, 521, 547, 611, 646, 692, 731, 790, 827, 838, 860, 866, 898, 952, 958, 968, 977, 1032, 1046, 1081, 1111, 1127, 1159, 1171, 1183, 1184, 1197, 1213, 1227, 1228, 1252, 1290, 1304, 1316, 1335, 1350, 1359, 1401, 1454, 1469, 1476, 1480, 1490, 1503, 1507, 1509, 1518, 1556, 1629, 1663, 1720, 1767, 3004, 3022, 3024, 3052, 3062, 3068, 3091, 3094, 3127, 3145, 3160, 3170, 3180, 3205, 3220
Zero-point energy: 6.909 eV
Entropy at 298.15 K (vibrations below 60 cm^-1 counted as 60): 543.1 J/(mol K)
Rotational constants (GHz): 0.696, 0.376, 0.282

31
C12H15NO3
C -1.2980 -1.5495 0.7203
C -2.0689 2.0958 -0.0636
H -1.3350 -2.2392 1.5513
O 3.0080 0.7857 1.1726
C 2.1946 -0.3739 1.1555
H -0.6905 -3.7267 -2.5604
H 2.8325 -1.2042 0.8682
N 0.0583 2.6157 1.0192
C 2.2960 1.9135 1.6241
H 1.7705 -0.5660 2.1452
C -0.8196 -2.0070 -0.5084
C -1.6680 0.6517 -0.2202
C -0.7671 -1.1383 -1.5949
H -0.4065 -1.4671 -2.5570
C 0.0662 -3.7945 -1.7771
O -0.4284 -3.3083 -0.5441
H 0.9587 -3.2481 -2.0869
H -2.6731 2.4407 -0.8999
H 1.3729 -0.2850 0.4399
C -1.1928 0.1809 -1.4382
H 0.3193 -4.8354 -1.6080
C 1.2346 2.3189 0.6452
H 1.8337 1.7367 2.5998
H -2.0691 0.1114 1.8182
C -0.8608 3.0068 0.0220
H 1.5271 2.3309 -0.4089
C -1.7112 -0.2356 0.8577
H 3.0240 2.7203 1.7157
H -1.1503 0.8495 -2.2894
H -2.6428 2.2237 0.8552
O -0.7141 3.9965 -0.6531